Distorted molecules, computed positions (bohr) and forces (hartree/bohr, ±0.00018). Atoms in the order of the SMILES, hydrogens last

CC(C)[C@H]1C(=O)OC[C@H]1C1CC1

Energy above the relaxed shape: 0.0169 hartree

28
positions, forces
C 0.595 4.082 1.122 0.0193 0.0083 0.0010
C -0.595 2.725 -1.073 -0.0031 -0.0104 -0.0053
C -2.466 4.488 -2.327 0.0125 0.0236 -0.0342
C -1.993 0.360 -0.125 0.0305 0.0057 0.0244
C -3.251 -1.199 -2.054 -0.0329 -0.0328 -0.0297
O -4.173 -0.682 -4.089 0.0146 0.0041 0.0192
O -3.441 -3.663 -1.231 0.0166 0.0099 0.0197
C -2.166 -3.876 1.293 -0.0225 0.0409 -0.0433
C -0.362 -1.668 1.334 -0.0036 0.0057 -0.0329
C 1.999 -2.303 -0.163 0.0220 -0.0027 0.0337
C 4.567 -1.310 0.665 -0.0306 -0.0143 0.0362
C 3.915 -4.081 1.131 -0.0062 0.0265 -0.0338
H -0.796 4.679 2.494 -0.0063 0.0026 0.0029
H 1.983 2.944 2.102 0.0014 -0.0046 0.0024
H 1.636 5.761 0.474 -0.0063 -0.0031 0.0010
H 0.897 2.134 -2.434 -0.0101 0.0041 0.0073
H -3.339 3.646 -4.013 0.0017 0.0009 0.0088
H -1.473 6.267 -3.040 -0.0118 -0.0215 0.0130
H -3.946 5.060 -1.037 -0.0031 0.0014 0.0045
H -3.395 0.973 1.253 -0.0081 0.0024 -0.0018
H -1.353 -5.636 1.334 0.0205 -0.0407 0.0025
H -3.616 -3.677 2.640 -0.0174 0.0001 0.0202
H 0.038 -1.124 3.242 0.0064 0.0056 0.0101
H 1.777 -2.483 -2.159 -0.0032 -0.0047 -0.0094
H 5.907 -0.927 -0.731 0.0179 0.0080 -0.0168
H 4.606 -0.164 2.404 0.0021 -0.0037 -0.0149
H 4.823 -5.417 -0.089 0.0029 -0.0065 0.0000
H 3.522 -4.661 3.001 -0.0032 -0.0047 0.0150

Bond to hydrogen, length, relaxed length, force on H away from its neighbour:
C1–H13 2.043 2.065 0.0070
C1–H14 2.045 2.055 0.0047
C1–H15 2.079 2.057 -0.0060
C2–H16 2.104 2.066 -0.0130
C3–H17 2.077 2.049 -0.0082
C3–H18 2.159 2.061 -0.0274
C3–H19 2.045 2.064 0.0055
C4–H20 2.059 2.076 0.0050
C8–H21 1.939 2.054 0.0456
C8–H22 1.989 2.061 0.0264
C9–H23 2.024 2.063 0.0123
C10–H24 2.016 2.049 0.0101
C11–H25 1.973 2.039 0.0256
C11–H26 2.083 2.040 -0.0144
C12–H27 2.024 2.038 0.0056
C12–H28 1.997 2.043 0.0160

C=C(/C=C/COC)c1ccco1

Energy above the relaxed shape: 0.1424 hartree

24
positions, forces
C -3.801 4.014 -0.421 0.0605 -0.0634 -0.0092
C -1.594 1.566 -0.693 -0.1963 0.2120 0.0257
C -2.025 0.141 1.297 0.0250 -0.0834 0.0541
C -0.988 -2.153 1.079 0.0046 -0.0373 0.0247
C -1.084 -4.095 3.131 -0.0016 -0.0036 -0.0040
O 1.350 -4.937 3.859 0.0012 0.0001 0.0009
C 2.716 -3.062 5.175 -0.0002 -0.0007 -0.0002
C -0.331 2.082 -2.742 0.0890 -0.0274 -0.0730
C 2.012 1.062 -3.084 0.0219 0.0018 -0.0271
C 2.855 1.863 -5.523 0.0056 -0.0023 0.0036
C 0.969 3.302 -6.481 0.0020 -0.0016 0.0020
O -0.984 3.461 -4.825 -0.0153 0.0025 0.0104
H -5.107 4.052 1.148 0.0020 -0.0055 0.0020
H -3.913 5.503 -1.809 0.0027 -0.0014 -0.0029
H -3.001 0.603 3.041 -0.0011 0.0091 -0.0092
H -0.043 -2.716 -0.646 0.0006 0.0006 0.0008
H -2.103 -3.348 4.774 -0.0003 0.0003 0.0003
H -2.065 -5.783 2.473 0.0001 -0.0008 0.0012
H 1.703 -2.471 6.878 0.0000 0.0000 0.0001
H 4.513 -3.895 5.711 0.0000 0.0001 0.0001
H 3.058 -1.396 4.005 0.0001 0.0004 -0.0003
H 3.036 -0.066 -1.742 -0.0005 -0.0007 0.0006
H 4.619 1.426 -6.428 0.0005 0.0006 -0.0010
H 0.718 4.285 -8.239 -0.0005 0.0005 0.0004

Bond to hydrogen, length, relaxed length, force on H away from its neighbour:
C1–H13 2.042 2.042 0.0002
C1–H14 2.039 2.039 0.0008
C3–H15 2.051 2.051 -0.0052
C4–H16 2.046 2.046 -0.0006
C5–H17 2.073 2.073 0.0005
C5–H18 2.060 2.060 0.0002
C7–H19 2.068 2.068 0.0001
C7–H20 2.052 2.052 0.0000
C7–H21 2.064 2.064 0.0005
C9–H22 2.030 2.030 0.0005
C10–H23 2.030 2.030 0.0008
C11–H24 2.030 2.030 0.0000

CS(=O)(=O)COCC#N

Energy above the relaxed shape: 0.0483 hartree

16
positions, forces
C -1.446 4.083 -0.807 0.0561 0.0622 0.1203
S 1.023 2.087 -1.246 0.0230 0.0212 -0.1251
O 1.956 2.630 -3.838 -0.0154 -0.0140 0.0488
O 2.707 2.143 0.760 0.0387 0.0077 0.0588
C -0.262 -0.888 -1.362 -0.0831 -0.0031 -0.0575
O -1.643 -1.469 0.813 0.0477 -0.0315 0.0233
C 0.197 -2.803 2.479 -0.0346 0.0365 0.0303
C 0.953 -5.245 1.591 -0.0045 -0.0027 -0.0048
N 1.583 -7.176 0.818 0.0041 -0.0117 -0.0042
H -0.607 6.169 -0.432 -0.0108 -0.0517 -0.0097
H -2.348 3.603 1.004 -0.0005 -0.0002 -0.0069
H -2.677 4.311 -2.145 -0.0669 0.0004 -0.0838
H -1.841 -0.746 -2.961 0.0365 -0.0035 0.0275
H 1.104 -2.263 -2.007 0.0074 -0.0026 0.0024
H 1.842 -1.625 2.885 0.0004 0.0011 -0.0098
H -0.780 -2.888 4.318 0.0021 -0.0082 -0.0093

Bond to hydrogen, length, relaxed length, force on H away from its neighbour:
C1–H10 2.279 2.053 -0.0529
C1–H11 2.079 2.054 -0.0057
C1–H12 1.832 2.053 0.1062
C5–H13 2.252 2.056 -0.0453
C5–H14 2.043 2.066 0.0059
C7–H15 2.064 2.059 -0.0010
C7–H16 2.084 2.052 -0.0089

O=CCC[C@H](F)Cl

Energy above the relaxed shape: 0.2478 hartree

13
positions, forces
O -1.933 -0.446 -3.718 0.0224 -0.1678 -0.0675
C -2.177 1.302 -2.508 0.0101 0.1087 0.0371
C -1.149 1.905 -0.061 -0.0581 -0.0935 0.1224
C -0.311 -0.731 1.852 0.1580 0.1359 -0.1834
C 2.306 -1.888 0.703 -0.1685 0.3855 -0.2579
F 2.949 -3.647 1.502 0.1393 -0.4010 0.1987
Cl 4.917 0.410 0.752 -0.0008 0.0113 0.0048
H -2.938 2.702 -3.644 -0.0306 0.0621 -0.0031
H -0.170 3.532 0.317 0.0349 0.0350 -0.0043
H -2.842 2.152 1.346 0.0138 0.0089 -0.0338
H -1.373 -2.034 1.541 -0.1407 -0.1486 -0.0320
H -0.023 -0.237 3.520 0.0188 0.0476 0.1499
H 2.012 -2.179 -1.809 0.0013 0.0158 0.0690

Bond to hydrogen, length, relaxed length, force on H away from its neighbour:
C2–H8 1.957 2.086 0.0581
C3–H9 1.936 2.066 0.0462
C3–H10 2.215 2.066 -0.0310
C4–H11 1.709 2.060 0.2065
C4–H12 1.763 2.058 0.1582
C5–H13 2.546 2.048 -0.0700